Bond lengths and angles of CCCN(C=O)CC (calculated, isolated molecules, atoms numbered as in the SMILES, hydrogens last):

{"bond": "C1-C2", "length_angstrom": 1.521}
{"bond": "C2-C3", "length_angstrom": 1.525}
{"bond": "C3-N4", "length_angstrom": 1.449}
{"bond": "N4-C5", "length_angstrom": 1.352}
{"bond": "C5=O6", "length_angstrom": 1.217}
{"bond": "N4-C7", "length_angstrom": 1.456}
{"bond": "C7-C8", "length_angstrom": 1.521}

{"angle": "C1-C2-C3", "value_degrees": 112.7}
{"angle": "C2-C3-N4", "value_degrees": 113.8}
{"angle": "C3-N4-C5", "value_degrees": 121.6}
{"angle": "C3-N4-C7", "value_degrees": 120.0}
{"angle": "C5-N4-C7", "value_degrees": 118.4}
{"angle": "N4-C5-O6", "value_degrees": 124.7}
{"angle": "N4-C7-C8", "value_degrees": 113.3}